Conformers (computed, isolated molecules, atoms numbered as in the SMILES, hydrogens last, from a machine-learned potential, ±0.4 kJ/mol):

**CC#Cc1cc(-c2cccs2)on1**

conformer,shape,relative energy (kJ/mol)
1,C5-C6-C7-C8 180°,0.00
2,C5-C6-C7-C8 0°,1.56

**C[C@@H](CN)[C@@]1(O)C[C@H](Br)[C@@H]2CCC[C@@H](B(O)O)[C@]21OC(F)(F)F**

conformer,shape,relative energy (kJ/mol)
1,C1-C2-C3-N4 -156°; C2-C3-N4-H30 70°; C1-C2-C5-O6 -156°; C2-C5-O6-H32 -18°; C13-C14-B15-O16 -105°; C8 on C10 equatorial; B15 on C14 axial; O19 on C18 axial; C5 on C18 equatorial; hydrogen bond O6-H···N4 1.83 Å,0.00
2,C1-C2-C3-N4 -54°; C2-C3-N4-H30 -72°; C1-C2-C5-O6 -155°; C2-C5-O6-H32 176°; C13-C14-B15-O16 65°; C8 on C10 equatorial; B15 on C14 axial; O19 on C18 axial; C5 on C18 equatorial,4.90
3,C1-C2-C3-N4 -73°; C2-C3-N4-H30 -164°; C1-C2-C5-O6 174°; C2-C5-O6-H32 -41°; C13-C14-B15-O16 19°,16.01

**C[C@@H](CN)[C@]1(O)C[C@@H](Br)[C@@H]2CCC[C@@H](B(O)O)[C@]21OC(F)(F)F**

conformer,shape,relative energy (kJ/mol)
1,C1-C2-C3-N4 53°; C2-C3-N4-H30 58°; C1-C2-C5-O6 -52°; C2-C5-O6-H32 -166°; C13-C14-B15-O16 54°; C8 on C10 equatorial; B15 on C14 axial; O19 on C18 axial; C5 on C18 equatorial; hydrogen bond N4-H···O6 2.26 Å,0.00
2,C1-C2-C3-N4 -73°; C2-C3-N4-H30 170°; C1-C2-C5-O6 36°; C2-C5-O6-H32 -158°; C13-C14-B15-O16 43°; C8 on C10 equatorial; B15 on C14 axial; O19 on C18 axial; C5 on C18 equatorial,17.69
3,C1-C2-C3-N4 -173°; C2-C3-N4-H30 -68°; C1-C2-C5-O6 -70°; C2-C5-O6-H32 -168°; C13-C14-B15-O16 -105°; C8 on C10 equatorial; B15 on C14 axial; O19 on C18 axial; C5 on C18 equatorial,18.43
4,C1-C2-C3-N4 64°; C2-C3-N4-H30 94°; C1-C2-C5-O6 67°; C2-C5-O6-H32 -150°; C13-C14-B15-O16 43°; C8 on C10 equatorial; B15 on C14 axial; O19 on C18 axial; C5 on C18 equatorial,19.43

**C=CC[C@@H](C=C)NC=C**

conformer,shape,relative energy (kJ/mol)
1,C1-C2-C3-C4 118°; C2-C3-C4-C5 179°; C3-C4-C5-C6 -106°; C3-C4-N7-C8 160°; C4-N7-C8-C9 15°,0.00
2,C1-C2-C3-C4 116°; C2-C3-C4-C5 177°; C3-C4-C5-C6 -116°; C3-C4-N7-C8 172°; C4-N7-C8-C9 -147°,2.30
3,C1-C2-C3-C4 -110°; C2-C3-C4-C5 -64°; C3-C4-C5-C6 -109°; C3-C4-N7-C8 169°; C4-N7-C8-C9 -12°,3.46
4,C1-C2-C3-C4 116°; C2-C3-C4-C5 72°; C3-C4-C5-C6 -116°; C3-C4-N7-C8 83°; C4-N7-C8-C9 -12°,4.85
5,C1-C2-C3-C4 -103°; C2-C3-C4-C5 -59°; C3-C4-C5-C6 -106°; C3-C4-N7-C8 69°; C4-N7-C8-C9 15°,7.28

**CC(=O)c1cccc(/C=C/CS(C)(=O)=O)c1**

conformer,shape,relative energy (kJ/mol)
1,C1-C2-C4-C5 1°; C7-C8-C9-C10 5°; C9-C10-C11-S12 116°; C10-C11-S12-C13 -66°,0.00
2,C1-C2-C4-C5 180°; C7-C8-C9-C10 166°; C9-C10-C11-S12 -117°; C10-C11-S12-C13 67°,0.95
3,C1-C2-C4-C5 -179°; C7-C8-C9-C10 -173°; C9-C10-C11-S12 116°; C10-C11-S12-C13 -65°,1.01
4,C1-C2-C4-C5 -180°; C7-C8-C9-C10 -16°; C9-C10-C11-S12 -116°; C10-C11-S12-C13 66°,1.85
5,C1-C2-C4-C5 -1°; C7-C8-C9-C10 176°; C9-C10-C11-S12 -118°; C10-C11-S12-C13 64°,2.27

**CC(=O)c1cccc(/C=C\CS(C)(=O)=O)c1**

conformer,shape,relative energy (kJ/mol)
1,C1-C2-C4-C5 169°; C7-C8-C9-C10 131°; C9-C10-C11-S12 113°; C10-C11-S12-C13 173°,0.00
2,C1-C2-C4-C5 -179°; C7-C8-C9-C10 -137°; C9-C10-C11-S12 -108°; C10-C11-S12-C13 -57°,0.05
3,C1-C2-C4-C5 0°; C7-C8-C9-C10 -49°; C9-C10-C11-S12 113°; C10-C11-S12-C13 174°,4.76
4,C1-C2-C4-C5 2°; C7-C8-C9-C10 53°; C9-C10-C11-S12 111°; C10-C11-S12-C13 -65°,4.97
5,C1-C2-C4-C5 179°; C7-C8-C9-C10 50°; C9-C10-C11-S12 114°; C10-C11-S12-C13 -67°,6.25